**Proton affinities (computed, gas phase, 298.15 K, from a machine-learned potential, ±0.4 kcal/mol)**

imidazole (c1c[nH]cn1)

{"ion_formed": "c1c[nH+]c[nH]1", "atom": "N", "proton_affinity_kcal_per_mol": 225.6}

CCc1cnc(O)cn1

{"ion_formed": "CCc1cnc(O)c[nH+]1", "atom": "N", "proton_affinity_kcal_per_mol": 216.2}
{"ion_formed": "CCc1c[nH+]c(O)cn1", "atom": "N", "proton_affinity_kcal_per_mol": 211.2}
{"ion_formed": "CCc1cnc([OH2+])cn1", "atom": "O", "proton_affinity_kcal_per_mol": 171.6}